Vibrations, calculated (isolated molecules, harmonic)

CC(=O)NN1C[C@H](Cl)CC1=O, C6H9ClN2O2

Harmonic vibrations (cm^-1): 32, 59, 73, 94, 106, 140, 310, 329, 333, 348, 398, 496, 512, 562, 595, 623, 666, 707, 761, 829, 914, 952, 959, 1018, 1035, 1057, 1076, 1106, 1186, 1216, 1251, 1258, 1287, 1310, 1322, 1348, 1405, 1428, 1456, 1480, 1494, 1512, 1522, 1774, 1813, 3042, 3062, 3064, 3133, 3145, 3149, 3157, 3159, 3613
Zero-point energy: 410.8 kJ/mol
Entropy at 298.15 K (vibrations below 60 cm^-1 counted as 60): 441.9 J/(mol K)
Rotational constants (GHz): 2.198, 0.554, 0.520

CC(=O)NN1C[C@H](N(C)C)CC1=O, C8H15N3O2

Harmonic vibrations (cm^-1): 27, 52, 64, 85, 94, 125, 177, 204, 255, 267, 307, 322, 336, 341, 384, 434, 493, 506, 539, 544, 602, 626, 640, 737, 824, 864, 928, 940, 952, 1017, 1056, 1068, 1082, 1091, 1092, 1120, 1140, 1179, 1202, 1239, 1248, 1257, 1271, 1283, 1317, 1329, 1366, 1392, 1404, 1424, 1444, 1465, 1477, 1480, 1494, 1498, 1501, 1511, 1513, 1518, 1534, 1778, 1809, 2912, 2937, 2942, 3044, 3060, 3062, 3088, 3090, 3116, 3134, 3137, 3142, 3146, 3157, 3611
Zero-point energy: 627.1 kJ/mol
Entropy at 298.15 K (vibrations below 60 cm^-1 counted as 60): 489.4 J/(mol K)
Rotational constants (GHz): 1.704, 0.449, 0.398